Enthalpies of homolysis, calculated (gas phase, 298.15 K, ±3 kJ/mol)

NCc1cc(Cc2ccccc2)ccn1

bond  radicals formed                                   enthalpy of homolysis (kJ/mol)
C-H   NCc1cc(Cc2ccccc2)[c]cn1 + hydrogen atom ([H])     475.3
C-H   NCc1cc(Cc2cc[c]cc2)ccn1 + hydrogen atom ([H])     472.7
C-H   NCc1[c]c(Cc2ccccc2)ccn1 + hydrogen atom ([H])     472.2
C-H   NCc1cc(Cc2[c]cccc2)ccn1 + hydrogen atom ([H])     471.3
C-H   NCc1cc(Cc2c[c]ccc2)ccn1 + hydrogen atom ([H])     471.2
C-H   NCc1cc(Cc2ccccc2)c[c]n1 + hydrogen atom ([H])     447.3
N-H   [NH]Cc1cc(Cc2ccccc2)ccn1 + hydrogen atom ([H])    418.0
C-C   [CH2]N + [c]1cc(Cc2ccccc2)ccn1                    386.1
C-C   [CH2]c1ccnc(CN)c1 + phenyl radical ([c]1ccccc1)   382.6
C-C   NCc1c[c]ccn1 + benzyl radical ([CH2]c1ccccc1)     378.5
C-H   NCc1cc([CH]c2ccccc2)ccn1 + hydrogen atom ([H])    349.0
C-H   N[CH]c1cc(Cc2ccccc2)ccn1 + hydrogen atom ([H])    321.1
C-N   amino radical ([NH2]) + [CH2]c1cc(Cc2ccccc2)ccn1  313.6

C=CCC1COC(=O)C1Cc1ccccc1

bond  radicals formed                                      enthalpy of homolysis (kJ/mol)
C-H   C=CCC1COC(=O)C1Cc1cc[c]cc1 + hydrogen atom ([H])     472.2
C-H   C=CCC1COC(=O)C1Cc1c[c]ccc1 + hydrogen atom ([H])     470.7
C-H   C=CCC1COC(=O)C1Cc1[c]cccc1 + hydrogen atom ([H])     469.4
C-H   [CH]=CCC1COC(=O)C1Cc1ccccc1 + hydrogen atom ([H])    467.5
C-H   C=[C]CC1COC(=O)C1Cc1ccccc1 + hydrogen atom ([H])     453.4
C-C   [CH2]C1C(=O)OCC1CC=C + phenyl radical ([c]1ccccc1)   436.9
C-C   vinyl radical ([CH]=C) + [CH2]C1COC(=O)C1Cc1ccccc1   420.8
C-H   C=CCC1[CH]OC(=O)C1Cc1ccccc1 + hydrogen atom ([H])    408.7
C-H   C=CC[C]1COC(=O)C1Cc1ccccc1 + hydrogen atom ([H])     406.3
C-H   C=CCC1COC(=O)[C]1Cc1ccccc1 + hydrogen atom ([H])     384.6
C-H   C=CCC1COC(=O)C1[CH]c1ccccc1 + hydrogen atom ([H])    377.5
C-H   C=C[CH]C1COC(=O)C1Cc1ccccc1 + hydrogen atom ([H])    358.9
C-C   C=CCC1[CH]C(=O)OC1 + benzyl radical ([CH2]c1ccccc1)  313.3
C-C   allyl radical ([CH2]C=C) + O=C1OC[CH]C1Cc1ccccc1     312.1

CCOc1nc(C=O)ncc1N(OB(O)O)B(O)O

bond  radicals formed                                             enthalpy of homolysis (kJ/mol)
B-O   CCOc1nc(C=O)ncc1N([B]O)OB(O)O + hydroxyl radical ([OH])     621.2
B-O   CCOc1nc(C=O)ncc1N(O[B]O)B(O)O + hydroxyl radical ([OH])     619.1
O-H   CCOc1nc(C=O)ncc1N(OB(O)O)B([O])O + hydrogen atom ([H])      504.8
O-H   CCOc1nc(C=O)ncc1N(OB([O])O)B(O)O + hydrogen atom ([H])      502.1
C-H   CCOc1nc(C=O)n[c]c1N(OB(O)O)B(O)O + hydrogen atom ([H])      453.4
C-O   CC[O] + O=Cc1n[c]c(N(OB(O)O)B(O)O)cn1                       437.6
B-O   CCOc1nc(C=O)ncc1N([O])B(O)O + O[B]O                         434.7
C-H   [CH2]COc1nc(C=O)ncc1N(OB(O)O)B(O)O + hydrogen atom ([H])    432.6
C-H   C[CH]Oc1nc(C=O)ncc1N(OB(O)O)B(O)O + hydrogen atom ([H])     411.4
B-N   CCOc1nc(C=O)ncc1[N]OB(O)O + O[B]O                           401.8
C-N   CCOc1[c]cnc(C=O)n1 + OB(O)[N]OB(O)O                         387.9
C-C   methyl radical ([CH3]) + [CH2]Oc1nc(C=O)ncc1N(OB(O)O)B(O)O  383.1
C-C   CCOc1n[c]ncc1N(OB(O)O)B(O)O + formyl radical ([CH]=O)       382.7
C-H   CCOc1nc([C]=O)ncc1N(OB(O)O)B(O)O + hydrogen atom ([H])      381.8
C-O   ethyl radical ([CH2]C) + [O]c1nc(C=O)ncc1N(OB(O)O)B(O)O     320.6
N-O   CCOc1nc(C=O)ncc1[N]B(O)O + [O]B(O)O                         219.7

C#CCCCCCN(C)C

bond  radicals formed                          enthalpy of homolysis (kJ/mol)
C-H   [C]#CCCCCCN(C)C + hydrogen atom ([H])    556.7
C-C   [C]#C + [CH2]CCCCN(C)C                   524.5
C-H   C#CC[CH]CCCN(C)C + hydrogen atom ([H])   416.7
C-H   C#CCC[CH]CCN(C)C + hydrogen atom ([H])   413.8
C-H   C#CCCC[CH]CN(C)C + hydrogen atom ([H])   411.8
C-H   C#CCCCCCN([CH2])C + hydrogen atom ([H])  388.2
C-H   C#CCCCC[CH]N(C)C + hydrogen atom ([H])   385.3
C-C   C#CC[CH2] + [CH2]CCN(C)C                 376.5
C-C   C#CCC[CH2] + [CH2]CN(C)C                 371.8
C-H   C#C[CH]CCCCN(C)C + hydrogen atom ([H])   370.7
C-C   C#CCCC[CH2] + [CH2]N(C)C                 338.0
C-N   C#CCCCC[CH2] + C[N]C                     331.3
C-C   C#C[CH2] + [CH2]CCCN(C)C                 328.7
C-N   C#CCCCCC[N]C + methyl radical ([CH3])    325.0